Calculated forces (±0.2 kcal/mol/Å), one bond to hydrogen stretched or pressed. Atoms in the order of the SMILES, hydrogens last

molecule                bond    relaxed length (Å)  length (Å)  force on H, away from its neighbour (kcal/mol/Å)  energy above the relaxed shape (kcal/mol)
O=C(O)/C=N\C(=O)CC(F)F  C4–H13  1.084               0.954       152.4                                             8.7
C=C[C@H](Cl)CC1CC1      C7–H17  1.079               1.296       -96.1                                             12.8